**Computed reaction enthalpies from bond strengths (isolated molecules, 298.15 K, bond dissociation enthalpies in kcal/mol, from a machine-learned potential, ±0.5 kcal/mol)**

c1ncc(C2CO2)[nH]1 + ClCl → Cl + Clc1ncc(C2CO2)[nH]1; broken H-C in c1ncc(C2CO2)[nH]1 116.9, Cl-Cl in ClCl 57.8; formed H-Cl in Cl 103.0, C-Cl in Clc1ncc(C2CO2)[nH]1 99.0; ΔH 174.7 - 202.0 = -27.3 kcal/mol

C#Cc1ccc(O)[nH]1 + CCl → CC#Cc1ccc(O)[nH]1 + Cl; broken C-H in C#Cc1ccc(O)[nH]1 117.9, C-Cl in CCl 83.6; formed C-C in CC#Cc1ccc(O)[nH]1 110.2, H-Cl in Cl 103.0; ΔH 201.5 - 213.2 = -11.7 kcal/mol